## Geometry, computed (gas phase, Å, at the energy minimum)

39
C12H19N7O
N -2.9512 -0.0770 -1.7643
H 0.3316 -2.7382 -0.7630
C -4.1956 -0.2684 -2.4987
C 2.7363 4.4488 1.9944
N -2.1738 -2.2899 -1.7674
H 5.2772 1.9323 0.9007
H -0.4827 0.0616 -1.4060
C 0.7410 -0.2987 0.2350
N 1.4037 0.8580 0.7792
N 4.0088 4.8354 2.0613
H 1.9940 5.1709 2.3064
H -1.4510 -1.9481 -2.3919
H -2.1389 -0.1841 0.9019
H -0.1362 -3.8898 0.4697
H 0.2288 -0.7271 2.1387
H 5.9494 4.2387 1.7217
H 0.8435 1.6605 1.0250
H -2.5096 -3.7800 -0.3709
O 3.5386 0.2058 0.3074
C -0.4941 -3.0412 -0.1138
H -3.4791 -1.5812 -0.3599
N 0.4025 -1.2547 1.2908
C -1.6819 -3.4181 -0.9880
C -2.6064 -1.1970 -0.9151
C 4.9129 3.9330 1.6706
H 1.4369 -0.7575 -0.4680
C -1.5902 -0.7498 0.1389
H -1.3887 -2.2776 1.6927
C 2.7393 1.0314 0.7135
H -2.9962 0.7659 -1.2074
H -5.0501 -0.4781 -1.8438
C 3.2030 2.3827 1.1973
N -0.5175 0.0940 -0.3967
N 2.2796 3.2667 1.5834
H -4.4105 0.6262 -3.0786
C 4.5585 2.6701 1.2213
H -4.0808 -1.1048 -3.1820
H -1.4177 -4.2252 -1.6696
C -0.8335 -1.8957 0.8351

Structure: CN[C@H]1NCC[C@H]2N[C@H](NC(=O)c3ccncn3)N[C@@H]12

29
C6H16FN5O
N -1.3333 2.1000 -0.4107
H 2.1684 0.2783 -0.2225
H -2.0249 2.0412 0.3320
N -0.4810 -2.6828 0.1837
H 1.4876 2.9958 0.2345
H 0.7537 -1.2042 1.0895
O 0.5297 1.0688 -1.1923
H 2.1196 0.1463 -2.0033
C 1.5435 0.0593 -1.0879
H -0.1603 1.2490 1.9335
H 0.1529 3.5983 1.2114
H -2.5855 2.5140 -1.8787
N 0.3891 1.4654 1.1144
C 0.1406 -1.3799 0.1945
H 0.4989 -1.5327 -1.7862
C 0.4337 -3.7479 0.5778
H -0.0973 -4.6968 0.5690
N -2.0522 1.6906 -1.6216
H 0.8679 -3.5949 1.5731
H 1.2467 -3.8022 -0.1414
N 1.0226 -1.2666 -0.9594
H -1.2747 -2.6639 0.8103
H -1.6176 -0.5078 -0.6939
F -1.6675 -0.3001 1.3107
C -0.3287 1.0993 -0.0725
H 1.5936 2.9113 1.9936
H -1.3195 1.6409 -2.3232
C 0.9185 2.8246 1.1447
C -0.9245 -0.3033 0.1208

Structure: CN[C@H]1NCO[C@@](NC)(NN)[C@@H]1F

46
C15H25BrN3OP
H 2.1280 -1.9807 -3.3385
C 1.7058 -0.5960 0.2431
C 0.4911 1.4747 0.2768
C 0.2090 5.4383 1.3408
H -2.2240 -5.6691 -0.7373
H -1.9771 1.2663 -2.0860
C -1.2117 -2.9421 1.1376
H -0.2672 -4.7495 0.4951
H -0.2739 -2.4302 1.3479
H -1.3050 -2.8308 -1.6344
H 1.1207 2.1235 3.1370
C -0.3736 0.9836 -0.7140
H 0.3625 -2.0234 -3.5004
H -1.9787 3.5998 -1.9978
C 1.3135 3.2923 1.5473
P 1.1303 -2.8355 -1.2964
Br -3.0256 1.6742 0.1278
C -2.3368 -4.8424 -0.0355
H -1.9191 -2.1959 0.7686
C 1.5364 0.6882 0.7575
N 0.7401 4.4087 2.2229
C -0.1727 -0.3005 -1.1985
C 2.4375 1.2295 1.8386
C 0.8604 -1.1162 -0.7308
N 1.8632 2.3946 2.5024
H -0.8553 -0.6705 -1.9548
C 1.2318 -2.5563 -3.1127
H 0.8912 5.7038 0.5241
H -2.6653 -5.2498 0.9209
H 0.0074 6.3306 1.9271
H -3.1272 -4.1882 -0.4088
H 2.5077 -1.2146 0.6315
H -0.5466 -4.3832 -1.9487
C -1.5072 1.7862 -1.2599
N -1.1864 3.1020 -1.6220
H 3.4040 1.5131 1.4162
H 1.4478 4.7828 2.8387
O 0.2407 2.7228 0.7671
H -1.5989 -3.3371 2.0772
H 2.1015 3.5510 0.8218
C -1.0345 -4.0648 0.1213
H -0.7745 3.6126 -0.8552
H -0.7333 5.1022 0.9148
H 2.6304 0.4624 2.5866
C -0.5744 -3.5469 -1.2427
H 1.3076 -3.5198 -3.6161

Structure: CN[C@H]1NCc2cc([P@](C)CC(C)C)cc([C@H](N)Br)c2O1